Computed bond lengths and angles (gas phase, atoms numbered as in the SMILES, hydrogens last):

**C=C(C)COCOCC(C)C**

{"bond": "C1=C2", "length_angstrom": 1.334}
{"bond": "C2-C3", "length_angstrom": 1.498}
{"bond": "C2-C4", "length_angstrom": 1.503}
{"bond": "C4-O5", "length_angstrom": 1.427}
{"bond": "O5-C6", "length_angstrom": 1.402}
{"bond": "C6-O7", "length_angstrom": 1.395}
{"bond": "O7-C8", "length_angstrom": 1.420}
{"bond": "C8-C9", "length_angstrom": 1.515}
{"bond": "C9-C10", "length_angstrom": 1.523}
{"bond": "C9-C11", "length_angstrom": 1.523}
{"bond": "C1-H12", "length_angstrom": 1.082}
{"bond": "C1-H13", "length_angstrom": 1.082}
{"bond": "C3-H14", "length_angstrom": 1.090}
{"bond": "C3-H15", "length_angstrom": 1.092}
{"bond": "C3-H16", "length_angstrom": 1.088}
{"bond": "C4-H17", "length_angstrom": 1.090}
{"bond": "C4-H18", "length_angstrom": 1.092}
{"bond": "C6-H19", "length_angstrom": 1.091}
{"bond": "C6-H20", "length_angstrom": 1.092}
{"bond": "C8-H21", "length_angstrom": 1.097}
{"bond": "C8-H22", "length_angstrom": 1.095}
{"bond": "C9-H23", "length_angstrom": 1.093}
{"bond": "C10-H24", "length_angstrom": 1.089}
{"bond": "C10-H25", "length_angstrom": 1.092}
{"bond": "C10-H26", "length_angstrom": 1.090}
{"bond": "C11-H27", "length_angstrom": 1.090}
{"bond": "C11-H28", "length_angstrom": 1.092}
{"bond": "C11-H29", "length_angstrom": 1.088}

{"angle": "C1-C2-C3", "value_degrees": 123.1}
{"angle": "C1-C2-C4", "value_degrees": 120.6}
{"angle": "C3-C2-C4", "value_degrees": 116.2}
{"angle": "C2-C4-O5", "value_degrees": 112.5}
{"angle": "C4-O5-C6", "value_degrees": 112.9}
{"angle": "O5-C6-O7", "value_degrees": 113.2}
{"angle": "C6-O7-C8", "value_degrees": 112.9}
{"angle": "O7-C8-C9", "value_degrees": 109.0}
{"angle": "C8-C9-C10", "value_degrees": 109.5}
{"angle": "C8-C9-C11", "value_degrees": 110.9}
{"angle": "C10-C9-C11", "value_degrees": 111.1}

**C/C(Br)=C/S**

{"bond": "C1-C2", "length_angstrom": 1.492}
{"bond": "C2-Br3", "length_angstrom": 1.895}
{"bond": "C2=C4", "length_angstrom": 1.335}
{"bond": "C4-S5", "length_angstrom": 1.741}
{"bond": "C1-H6", "length_angstrom": 1.089}
{"bond": "C1-H7", "length_angstrom": 1.089}
{"bond": "C1-H8", "length_angstrom": 1.089}
{"bond": "C4-H9", "length_angstrom": 1.083}
{"bond": "S5-H10", "length_angstrom": 1.339}

{"angle": "C1-C2-Br3", "value_degrees": 114.2}
{"angle": "C1-C2-C4", "value_degrees": 124.8}
{"angle": "Br3-C2-C4", "value_degrees": 121.0}
{"angle": "C2-C4-S5", "value_degrees": 130.3}